Reaction enthalpies from bond strengths (computed, gas phase, 298.15 K, bond dissociation enthalpies in kJ/mol, ±2 kJ/mol):

CC(C)(C)CNCC=O + [H][H] -> C=O + CNCC(C)(C)C
Broken: C-C in CC(C)(C)CNCC=O 317.1, H-H in [H][H] 435.4
Formed: C-H in C=O 368.5, C-H in CNCC(C)(C)C 386.1
ΔH = 752.5 - 754.6 = -2.1 kJ/mol

CCc1ccccc1CN + CCl -> Cc1ccccc1CN + CCCl
Broken: C-C in CCc1ccccc1CN 422.7, C-Cl in CCl 349.7
Formed: C-C in Cc1ccccc1CN 430.2, C-Cl in CCCl 354.2
ΔH = 772.4 - 784.4 = -12.0 kJ/mol

NCCOC(=O)CCO + BrBr -> O=C(CCO)OCCBr + NBr
Broken: C-N in NCCOC(=O)CCO 363.8, Br-Br in BrBr 192.5
Formed: C-Br in O=C(CCO)OCCBr 295.0, N-Br in NBr 217.8
ΔH = 556.3 - 512.8 = 43.5 kJ/mol

CCCC(=S)c1ccc(N)cc1 + N -> Nc1ccc(N)cc1 + CCCC=S
Broken: C-C in CCCC(=S)c1ccc(N)cc1 426.4, N-H in N 448.6
Formed: C-N in Nc1ccc(N)cc1 430.1, C-H in CCCC=S 382.7
ΔH = 875.0 - 812.8 = 62.2 kJ/mol